Calculated electron affinities of radicals (gas phase, 298.15 K, machine-learned potential, ±0.5 kcal/mol)

{"radical": "CN([O])C1CCCCO1", "anion": "CN([O-])C1CCCCO1", "electron_affinity_kcal_per_mol": 16.7}
{"radical": "NCN1CC[N]C1", "anion": "NCN1CC[N-]C1", "electron_affinity_kcal_per_mol": 22.7}
{"radical": "C#Cc1cscc1C[NH]", "anion": "C#Cc1cscc1C[NH-]", "electron_affinity_kcal_per_mol": 23.4}
{"radical": "[NH]CN1CCNC1", "anion": "[NH-]CN1CCNC1", "electron_affinity_kcal_per_mol": 27.5}
{"radical": "CN(C)[CH]C(=O)N(C)CF", "anion": "CN(C)[CH-]C(=O)N(C)CF", "electron_affinity_kcal_per_mol": 29.3}
{"radical": "[CH2]C(=O)OCOC(=O)NCC(C)C", "anion": "[CH2-]C(=O)OCOC(=O)NCC(C)C", "electron_affinity_kcal_per_mol": 49.4}
{"radical": "[CH2]S(=O)(=O)c1c[nH]c2cc(C)ccc12", "anion": "[CH2-]S(=O)(=O)c1c[nH]c2cc(C)ccc12", "electron_affinity_kcal_per_mol": 50.1}
{"radical": "CC(C)(C)c1c([O])cccc1C=O", "anion": "CC(C)(C)c1c([O-])cccc1C=O", "electron_affinity_kcal_per_mol": 61.7}
{"radical": "C=CC([NH])=O", "anion": "C=CC([NH-])=O", "electron_affinity_kcal_per_mol": 67.2}
{"radical": "CC(=O)OCOC(=O)[N]CC(C)C", "anion": "CC(=O)OCOC(=O)[N-]CC(C)C", "electron_affinity_kcal_per_mol": 69.8}
{"radical": "Cc1c[nH]c(C#CC2([CH]C(=O)c3cnsc3)Cc3ccccc32)n1", "anion": "Cc1c[nH]c(C#CC2([CH-]C(=O)c3cnsc3)Cc3ccccc32)n1", "electron_affinity_kcal_per_mol": 70.9}
{"radical": "CSC([O])(C#N)CN(C)C", "anion": "CSC([O-])(C#N)CN(C)C", "electron_affinity_kcal_per_mol": 73.6}
{"radical": "Cc1ccc2c(c1)[N]C=C2S(C)(=O)=O", "anion": "Cc1ccc2c(S(C)(=O)=O)c[n-]c2c1", "electron_affinity_kcal_per_mol": 76.6}
{"radical": "[C]#Cc1cscc1CN", "anion": "[C-]#Cc1cscc1CN", "electron_affinity_kcal_per_mol": 76.7}